## Electron affinities of radicals (calculated, gas phase, 298.15 K, ±0.02 eV)

| radical | anion | electron affinity (eV) |
| --- | --- | --- |
| [CH2]C(=O)NC1CCC(Br)(COc2ccc(OCC)cc2)NC1 | [CH2-]C(=O)NC1CCC(Br)(COc2ccc(OCC)cc2)NC1 | 1.857 |
| CC(C)(C)[C](O)C(=O)CCc1ccccc1 | CC(C)(C)[C-](O)C(=O)CCc1ccccc1 | 1.583 |
| CC(C)(C)C([O])C(=O)CCc1ccccc1 | CC(C)(C)C([O-])C(=O)CCc1ccccc1 | 2.477 |
| CC(C)(C)C(O)C(=O)[CH]Cc1ccccc1 | CC(C)(C)C(O)C(=O)[CH-]Cc1ccccc1 | 2.407 |
| [O]C(=O)Cc1cc(-c2ccccc2)n[nH]1 | O=C([O-])Cc1cc(-c2ccccc2)n[nH]1 | 4.231 |
| O=C(O)[CH]c1cc(-c2ccccc2)n[nH]1 | O=C(O)[CH-]c1cc(-c2ccccc2)n[nH]1 | 2.389 |
| O=C(O)CC1=CC(c2ccccc2)=N[N]1 | O=C(O)Cc1cc(-c2ccccc2)n[n-]1 | 3.658 |
| [C]#CC(C)CN | [C-]#CC(C)CN | 3.075 |
| C#CC(C)C[NH] | C#CC(C)C[NH-] | 1.007 |
| N#Cc1ccc(Cc2cccc([O])c2)cc1 | N#Cc1ccc(Cc2cccc([O-])c2)cc1 | 2.641 |
| [CH2]S(=O)(=O)c1cc(S(C)(=O)=O)on1 | [CH2-]S(=O)(=O)c1cc(S(C)(=O)=O)on1 | 3.049 |
| [CH2]S(=O)(=O)c1cc(S(C)(=O)=O)no1 | [CH2-]S(=O)(=O)c1cc(S(C)(=O)=O)no1 | 3.202 |
| COC[CH]C(=O)CC(O)S | COC[CH-]C(=O)CC(O)S | 2.779 |
| COCCC(=O)[CH]C(O)S | COCCC(=O)[CH-]C(O)S | 2.661 |
| COCCC(=O)CC(O)[S] | COCCC(=O)CC(O)[S-] | 2.694 |
| CC#C[N]C(=O)NOC(F)(F)F | CC#C[N-]C(=O)NOC(F)(F)F | 3.048 |
| CC#CNC(=O)[N]OC(F)(F)F | CC#CNC(=O)[N-]OC(F)(F)F | 3.195 |